A distorted molecule, computed forces (nN, ±0.014) and positions (pm). Atoms in the order of the SMILES, hydrogens last

**COP(=O)(OC)O/C=C\CF**

Energy above the relaxed shape: 44 zJ

atom Fx Fy Fz x y z
C1 -1.190 -0.588 -0.299 171.3 -202.7 115.4
O2 0.470 1.712 -0.015 70.5 -189.3 11.9
P3 -0.928 -6.106 -0.105 61.0 -46.6 -62.9
O4 1.947 1.571 -0.555 186.6 5.0 -109.0
O5 -0.149 0.332 -1.442 -45.5 -84.1 -171.0
C6 -1.430 0.589 0.475 -4.5 -154.7 -292.4
O7 -0.580 1.777 0.981 -21.2 36.8 38.5
C8 -2.085 1.669 1.634 -4.9 174.0 38.1
C9 1.169 -2.397 -1.951 -89.2 253.7 107.1
C10 -1.263 2.611 1.120 -205.3 201.7 180.1
F11 -0.435 -0.067 -0.175 -189.8 240.1 314.7
H12 0.396 0.053 -0.423 141.0 -145.4 203.8
H13 0.131 -0.024 0.427 267.0 -171.4 74.4
H14 0.336 0.576 -0.220 170.3 -309.0 142.2
H15 0.667 -0.336 1.158 -85.9 -142.7 -366.7
H16 0.801 0.460 -0.026 84.5 -111.6 -333.6
H17 -0.161 -0.269 -0.221 12.8 -258.2 -265.7
H18 0.904 0.060 -0.513 76.1 212.1 -19.4
H19 0.331 0.845 0.018 -75.4 359.1 102.5
H20 1.025 -0.382 0.430 -300.6 246.6 144.0
H21 0.041 -2.086 -0.301 -214.0 97.0 179.8